## Dissociation curves, computed (gas phase, molecules kept rigid in the shapes that they have in contact, zero with the same shapes far apart, from a machine-learned potential, ±0.1 kcal/mol)

### NC(=O)/C=C/O and ammonia, N, H···N

distance (Å): energy (kcal/mol)
- 1.66: -4.0
- 1.86: -7.9
- 2.06: -8.7
- 2.26: -8.2
- 2.46: -7.2
- 2.76: -5.5
- 3.06: -4.0
- 3.56: -2.3
- 4.06: -1.3
- 5.06: -0.4
- 6.06: -0.1
- 8.06: 0.0

### O=C1CC[C@@H]1[SiH3] and aniline, Nc1ccccc1, C···C

- 2.85: -4.4
- 3.05: -7.5
- 3.25: -8.3
- 3.45: -7.8
- 3.65: -6.9
- 3.95: -5.5
- 4.25: -4.2
- 4.75: -2.6
- 5.25: -1.7
- 6.25: -0.7
- 7.25: -0.4
- 9.25: -0.1

### methane, C and c1cnc[nH]1, C···C

- 3.22: -0.5
- 3.42: -1.4
- 3.62: -1.5
- 3.82: -1.4
- 4.02: -1.2
- 4.32: -0.9
- 4.62: -0.7
- 5.12: -0.4
- 5.62: -0.2
- 6.62: -0.1
- 7.62: 0.0
- 9.62: 0.0